Conformers of O/C(=C\Br)COC(F)(F)F, calculated (isolated molecules, atoms numbered as in the SMILES, hydrogens last, ±0.1 kcal/mol)

conformer  shape                                                                   ΔE (kcal/mol)
1          H11-O1-C2-C3 0°; O1-C2-C5-O6 180°; C2-C5-O6-C7 -179°; C5-O6-C7-F8 -60°  0.00
2          H11-O1-C2-C3 0°; O1-C2-C5-O6 178°; C2-C5-O6-C7 109°; C5-O6-C7-F8 -57°   0.48
3          H11-O1-C2-C3 3°; O1-C2-C5-O6 70°; C2-C5-O6-C7 -172°; C5-O6-C7-F8 -57°   0.54
4          H11-O1-C2-C3 3°; O1-C2-C5-O6 63°; C2-C5-O6-C7 94°; C5-O6-C7-F8 61°      0.92
5          H11-O1-C2-C3 4°; O1-C2-C5-O6 90°; C2-C5-O6-C7 -72°; C5-O6-C7-F8 -45°    2.18